## Bond dissociation enthalpies of OCC1C2C=CC21 (computed, isolated molecules, 298.15 K, from a machine-learned potential, ±1.8 kJ/mol)

bond: radicals formed; bond dissociation enthalpy (kJ/mol)
C-H: OCC1[C]2C=CC21 + hydrogen atom, [H]; 469
C-H: OCC1C2[C]=CC21 + hydrogen atom, [H]; 461
O-H: [O]CC1C2C=CC21 + hydrogen atom, [H]; 442
C-H: OC[C]1C2C=CC12 + hydrogen atom, [H]; 440
C-C: [CH2]O + [CH]1C2C=CC12; 391
C-H: O[CH]C1C2C=CC12 + hydrogen atom, [H]; 388
C-O: hydroxyl radical, [OH] + [CH2]C1C2C=CC12; 379